**Bonds broken and formed, computed (gas phase, 298.15 K, bond dissociation enthalpies in kJ/mol, ±2 kJ/mol)**

COC(CC(C)=O)OC + BrBr -> CC(=O)Br + COC(CBr)OC: ΔH -40.6 kJ/mol
  broken: C-C in COC(CC(C)=O)OC 352.7, Br-Br in BrBr 192.5
  formed: C-Br in CC(=O)Br 290.0, C-Br in COC(CBr)OC 295.8

COC(CC(F)(F)F)OC + OO -> COC(O)CC(F)(F)F + COO: ΔH -16.3 kJ/mol
  broken: C-O in COC(CC(F)(F)F)OC 365.8, O-O in OO 209.5
  formed: C-O in COC(O)CC(F)(F)F 407.3, O-O in COO 184.3

COC(CC1CCC1)(OC)[Si](C)(C)C + BrBr -> COC(CBr)(OC)[Si](C)(C)C + BrC1CCC1: ΔH -28.1 kJ/mol
  broken: C-C in COC(CC1CCC1)(OC)[Si](C)(C)C 369.9, Br-Br in BrBr 192.5
  formed: C-Br in COC(CBr)(OC)[Si](C)(C)C 284.9, C-Br in BrC1CCC1 305.6